## Enthalpies of isomers, computed (gas phase, 298.15 K)

### C5H7FO3 (±0.19 kcal/mol)

isomer: enthalpy above the lowest of these (kcal/mol)
- O=C(O)[C@H](O)/C=C/CF: 0.0
- O=C(O)[C@H](O)/C=C\CF: 2.3

### C16H22N4O (±0.3 kcal/mol)

- O=C(N[C@H]1CCc2ncncc2C1)N[C@@H]1[C@H]2CCCC[C@H]21: 0.0
- O=C(N[C@H]1CCc2ncncc2C1)N[C@H]1[C@H]2CCCC[C@H]21: 1.2
- O=C(NC1[C@H]2CCCC[C@H]12)N[C@@H]1CCc2ncncc2C1: 26.8

### C11H19BrN2O (±0.7 kcal/mol)

- CC(=O)N1CC[C@H]2CCC[C@@H](Br)N[C@H]2C1: 0.0
- O=C[C@H]1NCCC[C@H]1C[C@@H]1CNC[C@H]1Br: 28.3

### C7H10FNO2S (±0.2 kcal/mol)

- NCCC(=O)[C@H]1C[C@@]2(F)O[C@H]2S1: 0.0
- NCCC(=O)[C@H]1C[C@]2(F)O[C@@H]2S1: 0.5